Calculated enthalpies of isomers (isolated molecules, 298.15 K)

**C16H15N3 (±0.04 eV)**

| isomer | enthalpy above the lowest of these (eV) |
| --- | --- |
| c1cc(CCCc2ccc3cncnc3c2)ccn1 | 0.300 |
| c1nc2ccc(Cc3ccc4c(c3)NCC4)cc2[nH]1 | 0.000 |
| Cc1cc([C@@H](C)c2cccc3ccnnc23)ccn1 | 1.133 |

**C10H13Br (±0.02 eV)**

| isomer | enthalpy above the lowest of these (eV) |
| --- | --- |
| C[C@@H](CBr)Cc1ccccc1 | 0.045 |
| BrCCCCc1ccccc1 | 0.161 |
| CCC[C@@H](Br)c1ccccc1 | 0.103 |
| C[C@@H](Br)CCc1ccccc1 | 0.000 |

**C15H22N2OS (±0.04 eV)**

| isomer | enthalpy above the lowest of these (eV) |
| --- | --- |
| O[C@@H](C1CCCCC1)[C@@H]1SC[C@H]1Nc1cccnc1 | 0.000 |
| C#Cc1[nH]nc(C(C)(C)C)c1S[C@@H]1CCC[C@@H](O)C1 | 1.221 |

**C15H22ClN3O2S (±0.014 eV)**

| isomer | enthalpy above the lowest of these (eV) |
| --- | --- |
| O=S(=O)(N[C@@H]1C[C@H]2CCCC[C@H]2C1)[C@@H](Cl)Cc1cnccn1 | 0.041 |
| O=S(=O)(N[C@H]1C[C@H]2CCCC[C@H]2C1)[C@@H](Cl)Cc1cnccn1 | 0.081 |
| O=S(=O)(NC1C[C@@H]2CCCC[C@H]2C1)[C@@H](Cl)Cc1cnccn1 | 0.046 |
| O=S(=O)(NC1C[C@@H]2CCCC[C@H]2C1)[C@H](Cl)Cc1cnccn1 | 0.000 |